**Acidities of CCC(C)(C)CC(N)=O (computed, gas phase, 298.15 K, ±0.02 eV)**

ion formed: atom; deprotonation enthalpy (eV)
CCC(C)(C)CC([NH-])=O: N; 15.529
CCC(C)(C)[CH-]C(N)=O: C; 16.113